**Bond strengths, computed (gas phase, 298.15 K, ±2 kJ/mol)**

C#Cc1cccnc1N:

bond	radicals formed	bond dissociation enthalpy (kJ/mol)
C-C	[C]#C + Nc1[c]cccn1	593.0
C-N	C#Cc1[c]nccc1 + [NH2]	452.6
C-H	[C]#Cc1cccnc1N + [H]	524.1
C-H	C#Cc1[c]ccnc1N + [H]	474.2
C-H	C#Cc1c[c]cnc1N + [H]	479.9
C-H	C#Cc1cc[c]nc1N + [H]	450.2
N-H	C#Cc1cccnc1[NH] + [H]	409.0

C#Cc1cccnc1N=[N+]=[N-]:

bond	radicals formed	bond dissociation enthalpy (kJ/mol)
C-C	[C]#C + [N-]=[N+]=Nc1[c]cccn1	587.7
C-N	C#Cc1[c]nccc1 + [N]=[N+]=[N-]	369.4
C-H	[C]#Cc1cccnc1N=[N+]=[N-] + [H]	549.2
C-H	C#Cc1[c]ccnc1N=[N+]=[N-] + [H]	477.0
C-H	C#Cc1c[c]cnc1N=[N+]=[N-] + [H]	479.6
C-H	C#Cc1cc[c]nc1N=[N+]=[N-] + [H]	454.7